Conformers (calculated, gas phase, atoms numbered as in the SMILES, hydrogens last, ±0.1 kcal/mol):

CC[C@@H]1CC[C@@H](SC)[C@H](CC)C1

| conformer | shape | energy above the lowest (kcal/mol) |
| --- | --- | --- |
| 1 | C1-C2-C3-C4 -64°; C5-C6-S7-C8 -64°; C6-C9-C10-C11 -53°; C2 on C3 equatorial; S7 on C6 equatorial; C10 on C9 equatorial | 0.00 |
| 2 | C1-C2-C3-C4 -174°; C5-C6-S7-C8 -65°; C6-C9-C10-C11 -53°; C2 on C3 equatorial; S7 on C6 equatorial; C10 on C9 equatorial | 0.01 |
| 3 | C1-C2-C3-C4 -173°; C5-C6-S7-C8 73°; C6-C9-C10-C11 175°; C2 on C3 equatorial; S7 on C6 equatorial; C10 on C9 equatorial | 0.15 |
| 4 | C1-C2-C3-C4 -63°; C5-C6-S7-C8 73°; C6-C9-C10-C11 177°; C2 on C3 equatorial; S7 on C6 equatorial; C10 on C9 equatorial | 0.15 |
| 5 | C1-C2-C3-C4 -63°; C5-C6-S7-C8 -138°; C6-C9-C10-C11 177°; C2 on C3 equatorial; S7 on C6 equatorial; C10 on C9 equatorial | 0.61 |

CC[C@@H]1CC[C@H](SC)[C@@H](CC)C1

| conformer | shape | energy above the lowest (kcal/mol) |
| --- | --- | --- |
| 1 | C1-C2-C3-C4 -173°; C5-C6-S7-C8 163°; C6-C9-C10-C11 -175°; C2 on C3 equatorial; S7 on C6 axial; C10 on C9 axial | 0.00 |
| 2 | C1-C2-C3-C4 -63°; C5-C6-S7-C8 161°; C6-C9-C10-C11 -174°; C2 on C3 equatorial; S7 on C6 axial; C10 on C9 axial | 0.06 |
| 3 | C1-C2-C3-C4 -62°; C5-C6-S7-C8 74°; C6-C9-C10-C11 -174°; C2 on C3 equatorial; S7 on C6 axial; C10 on C9 axial | 0.13 |
| 4 | C1-C2-C3-C4 -63°; C5-C6-S7-C8 160°; C6-C9-C10-C11 -65°; C2 on C3 equatorial; S7 on C6 axial; C10 on C9 axial | 0.21 |
| 5 | C1-C2-C3-C4 63°; C5-C6-S7-C8 161°; C6-C9-C10-C11 -175°; C2 on C3 equatorial; S7 on C6 axial; C10 on C9 axial | 0.93 |

CC(=N)OCCF

| conformer | shape | energy above the lowest (kcal/mol) |
| --- | --- | --- |
| 1 | C1-C2-O4-C5 179°; C2-O4-C5-C6 -81°; O4-C5-C6-F7 -66° | 0.00 |
| 2 | C1-C2-O4-C5 178°; C2-O4-C5-C6 -178°; O4-C5-C6-F7 70° | 0.08 |
| 3 | C1-C2-O4-C5 179°; C2-O4-C5-C6 178°; O4-C5-C6-F7 180° | 0.95 |
| 4 | C1-C2-O4-C5 178°; C2-O4-C5-C6 83°; O4-C5-C6-F7 173° | 1.05 |

C=C[C@@H](OC(=O)CCCO)S(C)(=O)=O

| conformer | shape | energy above the lowest (kcal/mol) |
| --- | --- | --- |
| 1 | C1-C2-C3-O4 127°; C2-C3-O4-C5 -148°; C3-O4-C5-O6 -2°; O4-C5-C7-C8 108°; C5-C7-C8-C9 -65°; hydrogen bond O10-H···O14 2.01 Å | 0.00 |
| 2 | C1-C2-C3-O4 149°; C2-C3-O4-C5 -134°; C3-O4-C5-O6 9°; O4-C5-C7-C8 134°; C5-C7-C8-C9 -52°; hydrogen bond O10-H···O13 1.98 Å | 0.66 |
| 3 | C1-C2-C3-O4 1°; C2-C3-O4-C5 -141°; C3-O4-C5-O6 2°; O4-C5-C7-C8 49°; C5-C7-C8-C9 62°; hydrogen bond O10-H···O13 1.97 Å | 0.80 |
| 4 | C1-C2-C3-O4 130°; C2-C3-O4-C5 -142°; C3-O4-C5-O6 10°; O4-C5-C7-C8 141°; C5-C7-C8-C9 -56°; hydrogen bond O10-H···O14 2.06 Å | 1.37 |

C=CC[C@@H](O)[C@H](O)c1ccncc1

| conformer | shape | energy above the lowest (kcal/mol) |
| --- | --- | --- |
| 1 | C1-C2-C3-C4 -129°; C2-C3-C4-O5 -61°; C3-C4-O5-H20 171°; C3-C4-C6-O7 -176°; C4-C6-O7-H22 173°; hydrogen bond O5-H···O7 2.17 Å | 0.00 |
| 2 | C1-C2-C3-C4 101°; C2-C3-C4-O5 -58°; C3-C4-O5-H20 40°; C3-C4-C6-O7 -175°; C4-C6-O7-H22 39°; hydrogen bond O7-H···O5 2.12 Å | 0.06 |
| 3 | C1-C2-C3-C4 109°; C2-C3-C4-O5 58°; C3-C4-O5-H20 -75°; C3-C4-C6-O7 -177°; C4-C6-O7-H22 44°; hydrogen bond O7-H···O5 2.13 Å | 1.10 |
| 4 | C1-C2-C3-C4 118°; C2-C3-C4-O5 64°; C3-C4-O5-H20 -167°; C3-C4-C6-O7 -64°; C4-C6-O7-H22 -37°; hydrogen bond O7-H···O5 2.19 Å | 1.14 |
| 5 | C1-C2-C3-C4 -131°; C2-C3-C4-O5 -58°; C3-C4-O5-H20 -73°; C3-C4-C6-O7 -177°; C4-C6-O7-H22 45°; hydrogen bond O7-H···O5 2.13 Å | 1.20 |

NC(=O)CC[C@@H]1c2ncnnc2[C@@H](OCc2cnns2)[C@H]1/C=N/O

| conformer | shape | energy above the lowest (kcal/mol) |
| --- | --- | --- |
| 1 | H25-N1-C2-O3 -4°; N1-C2-C4-C5 -136°; C2-C4-C5-C6 58°; C4-C5-C6-C7 180°; C12-C13-O14-C15 -74° | 0.00 |
| 2 | H25-N1-C2-O3 163°; N1-C2-C4-C5 163°; C2-C4-C5-C6 -78°; C4-C5-C6-C7 -175°; C12-C13-O14-C15 -75° | 0.07 |
| 3 | H25-N1-C2-O3 11°; N1-C2-C4-C5 163°; C2-C4-C5-C6 -78°; C4-C5-C6-C7 -174°; C12-C13-O14-C15 -75° | 0.99 |
| 4 | H25-N1-C2-O3 164°; N1-C2-C4-C5 164°; C2-C4-C5-C6 -78°; C4-C5-C6-C7 -174°; C12-C13-O14-C15 -75° | 1.03 |
| 5 | H25-N1-C2-O3 -171°; N1-C2-C4-C5 -176°; C2-C4-C5-C6 -179°; C4-C5-C6-C7 -75°; C12-C13-O14-C15 -76° | 2.42 |